## Heats of reaction (computed, gas phase, 298.15 K, machine-learned potential, ±3 kJ/mol)

reaction: heat of reaction (kJ/mol) | ΔG (kJ/mol)
CS(=O)(=O)OC1CC(C=O)CO1 + ClCl ⇌ CS(=O)(=O)OC1CC(Cl)(C=O)CO1 + Cl: -109 | -108
CS(=O)(=O)OC1CC(C=O)CO1 + O ⇌ CS(=O)(=O)OC1CC(C(O)O)CO1: -33 | 14
CS(=O)(=O)OC1CC(C=O)CO1 + ClCl ⇌ CS(=O)(=O)OC1(Cl)CC(C=O)CO1 + Cl: -111 | -107
CS(=O)(=O)OC1CC(C=O)CO1 + N ⇌ NC1CC(C=O)CO1 + CS(=O)(=O)O: 12 | 5
CS(=O)(=O)OC1CC(C=O)CO1 + C ⇌ C=O + CC1COC(OS(C)(=O)=O)C1: 40 | 34
CS(=O)(=O)OC1CC(C=O)CO1 + O ⇌ CS(=O)(=O)O + O=CC1COC(O)C1: 16 | 7
CS(=O)(=O)OC1CC(C=O)CO1 + OO ⇌ CS(=O)(=O)OC1CC(C(=O)O)CO1 + O: -366 | -362
CS(=O)(=O)OC1CC(C=O)CO1 + CN ⇌ CN=CC1COC(OS(C)(=O)=O)C1 + O: -21 | -16